Computed bond dissociation enthalpies (gas phase, 298.15 K, ±2 kJ/mol)

CCC1C(F)N1B(O)O:

| bond | radicals formed | bond dissociation enthalpy (kJ/mol) |
| --- | --- | --- |
| B-O | CCC1C(F)N1[B]O + [OH] (hydroxyl radical) | 618.7 |
| C-F | CCC1[CH]N1B(O)O + [F] (fluorine atom) | 503.7 |
| B-N | CCC1[N]C1F + O[B]O | 494.2 |
| O-H | CCC1C(F)N1B([O])O + [H] (hydrogen atom) | 493.9 |
| C-H | CCC1[C](F)N1B(O)O + [H] (hydrogen atom) | 439.6 |
| C-H | [CH2]CC1C(F)N1B(O)O + [H] (hydrogen atom) | 428.8 |
| C-H | CC[C]1C(F)N1B(O)O + [H] (hydrogen atom) | 426.4 |
| C-H | C[CH]C1C(F)N1B(O)O + [H] (hydrogen atom) | 410.6 |
| C-C | [CH2]C (ethyl radical) + OB(O)N1[CH]C1F | 394.2 |
| C-C | [CH3] (methyl radical) + [CH2]C1C(F)N1B(O)O | 371.1 |

CCC1C(Oc2ccccc2F)CCCC1C(=O)O:

| bond | radicals formed | bond dissociation enthalpy (kJ/mol) |
| --- | --- | --- |
| C-F | CCC1C(Oc2[c]cccc2)CCCC1C(=O)O + [F] (fluorine atom) | 515.0 |
| C-H | CCC1C(Oc2ccc[c]c2F)CCCC1C(=O)O + [H] (hydrogen atom) | 483.5 |
| C-H | CCC1C(Oc2cc[c]cc2F)CCCC1C(=O)O + [H] (hydrogen atom) | 479.2 |
| C-H | CCC1C(Oc2c[c]ccc2F)CCCC1C(=O)O + [H] (hydrogen atom) | 476.3 |
| C-H | CCC1C(Oc2[c]cccc2F)CCCC1C(=O)O + [H] (hydrogen atom) | 466.7 |
| O-H | CCC1C(Oc2ccccc2F)CCCC1C([O])=O + [H] (hydrogen atom) | 459.3 |
| C-O | CCC1C([C]=O)CCCC1Oc1ccccc1F + [OH] (hydroxyl radical) | 458.9 |
| C-H | [CH2]CC1C(Oc2ccccc2F)CCCC1C(=O)O + [H] (hydrogen atom) | 424.7 |
| C-O | CCC1C([O])CCCC1C(=O)O + Fc1[c]cccc1 | 424.1 |
| C-H | CCC1C(Oc2ccccc2F)[CH]CCC1C(=O)O + [H] (hydrogen atom) | 419.3 |
| C-H | CCC1C(Oc2ccccc2F)CC[CH]C1C(=O)O + [H] (hydrogen atom) | 417.0 |
| C-H | CC[C]1C(Oc2ccccc2F)CCCC1C(=O)O + [H] (hydrogen atom) | 415.5 |
| C-H | C[CH]C1C(Oc2ccccc2F)CCCC1C(=O)O + [H] (hydrogen atom) | 414.8 |
| C-H | CCC1C(Oc2ccccc2F)C[CH]CC1C(=O)O + [H] (hydrogen atom) | 414.3 |
| C-H | CCC1[C](Oc2ccccc2F)CCCC1C(=O)O + [H] (hydrogen atom) | 399.9 |
| C-C | CCC1[CH]CCCC1Oc1ccccc1F + O=[C]O | 381.6 |
| C-H | CCC1[C](C(=O)O)CCCC1Oc1ccccc1F + [H] (hydrogen atom) | 381.4 |
| C-C | [CH3] (methyl radical) + [CH2]C1C(Oc2ccccc2F)CCCC1C(=O)O | 377.0 |
| C-C | [CH2]C (ethyl radical) + O=C(O)C1[CH]C(Oc2ccccc2F)CCC1 | 376.7 |
| C-O | CCC1[CH]CCCC1C(=O)O + [O]c1ccccc1F | 279.6 |